Tautomers, calculated (isolated molecules, 298.15 K, ±1.7 kJ/mol)

tautomer A	tautomer B	ΔH (A to B) (kJ/mol)	ΔG (A to B) (kJ/mol)	B at equilibrium (%)
CCNC(=O)NC(=O)O	CCNC(O)=NC(=O)O	42.3	44.5	<1
CCNC(=O)NC(=O)O	CCN=C(O)NC(=O)O	69.9	71.1	<1
CCNC(=O)NC(=O)O	CCNC(=O)N=C(O)O	42.8	44.9	<1
CCNC(=O)NC(=O)O	CCN=C(O)N=C(O)O	100.3	102.7	<1
CCNC(=O)NC(C)C	CCNC(O)=NC(C)C	72.7	73.1	<1
CCNC(=O)NC(C)C	CCN=C(O)NC(C)C	72.0	71.5	<1
CCNC(=O)NCC#N	CCN=C(O)NCC#N	68.4	68.7	<1
CCNC(=O)NCC#N	CCNC(O)=NCC#N	54.9	57.0	<1
CCNC(=O)NCCO	CCN=C(O)NCCO	67.6	68.3	<1
CCNC(=O)NCCO	CCNC(O)=NCCO	63.6	65.1	<1
CCNC(=O)NCCl	CCN=C(O)NCCl	69.4	72.9	<1
CCNC(=O)NCCl	CCNC(O)=NCCl	58.7	59.9	<1
CCNC(=O)NCO	CCN=C(O)NCO	72.7	73.8	<1
CCNC(=O)NCO	CCNC(O)=NCO	66.8	68.1	<1
CCNC(=O)N[N+](=O)[O-]	CCNC(O)=N[N+](=O)[O-]	21.3	23.7	<1
CCNC(=O)N[N+](=O)[O-]	CCN=C(O)N[N+](=O)[O-]	72.8	73.3	<1
CN(C)NC(N)=O	CN(C)NC(=N)O	65.4	66.0	<1
CN(C)NC(N)=O	CN(C)N=C(N)O	44.1	44.7	<1
CNC(=O)NCC#N	CN=C(O)NCC#N	68.8	69.8	<1
CNC(=O)NCC#N	CNC(O)=NCC#N	61.6	63.7	<1
CNC(=O)NCC(=O)O	CN=C(O)NCC(=O)O	67.3	70.5	<1
CNC(=O)NCC(=O)O	CN=C(O)NC=C(O)O	149.7	154.4	<1
CNC(=O)NCC(=O)O	CNC(O)=NC=C(O)O	148.8	149.9	<1
CNC(=O)NCC(=O)O	CNC(=O)NC=C(O)O	85.4	89.3	<1
CNC(=O)NCO	CNC(O)=NCO	66.6	67.1	<1
CNC(=O)NCO	CN=C(O)NCO	69.6	71.4	<1
CNC(=O)NF	CNC(O)=NF	30.3	33.9	<1
CNC(=O)NF	CN=C(O)NF	74.5	74.6	<1